Geometry (computed, gas phase, Å, at the energy minimum)

22
C9H12O
H -1.9622 -0.5127 0.6998
C 1.8153 -0.3047 1.4575
H 2.7201 0.2211 1.7199
C -1.8240 -0.8960 1.7029
H 0.3725 1.9046 -1.7876
C -0.0456 -0.2378 -1.8695
C 0.0009 1.1069 -2.4185
H -0.6072 -0.5973 3.4931
C 0.3369 -0.6094 -0.6352
H 0.5234 1.2571 2.3082
C 0.4910 0.2812 1.8402
H -0.4338 -1.0037 -2.5315
H 1.2176 1.2570 0.0324
O -0.7780 -1.8708 1.8275
C 0.9226 0.2794 0.3852
H -0.3610 2.4156 -4.0388
C -0.5815 -0.5830 2.4076
H 1.8773 -1.3835 1.4738
C -0.4026 1.4054 -3.6605
H -2.7199 -1.1220 2.2659
H -0.7843 0.6389 -4.3221
H 0.2226 -1.6465 -0.3506

Structure: C=C/C=C\[C@@H]1C[C@@H]1[C@H]1CO1

21
C9H11N
C -1.5181 1.9596 -1.8335
H 0.0877 -1.4632 1.4413
H 2.7193 -4.1484 1.5772
C 1.9240 -3.4185 1.5803
C -1.5323 3.2022 -1.0625
H -1.6670 -0.3376 0.8026
C -1.4031 0.6433 0.4394
H 1.9679 0.0340 -0.4464
H 1.0481 -3.6369 2.1770
N -1.5344 4.1698 -0.4300
H 0.3672 1.9130 0.1932
H -1.9301 1.4632 0.9055
C -1.0612 0.7705 -1.0155
H -2.5261 1.7908 -2.2147
H -0.8639 2.1046 -2.6940
C 1.0632 -0.1433 0.1276
C 2.0130 -2.2854 0.8738
H -1.0473 -0.1532 -1.5778
H 2.9014 -2.0912 0.2833
C 0.9719 -1.2729 0.8429
C 0.0199 0.8995 0.0300

Structure: C=C/C=C/[C@@H]1C[C@H]1CC#N

21
C9H11N
H -2.9448 1.2196 0.5452
C 3.4763 -0.1580 -1.9151
H -3.9067 -2.2417 1.5619
C 0.3648 0.2253 0.2522
H 0.3135 -0.8110 0.5548
H 2.4012 0.3950 1.1466
H 1.5785 1.9931 0.8467
C 1.6515 0.9456 0.5972
H 1.1229 1.3234 -1.5091
H 1.6277 -1.0662 -2.2345
H 2.3456 -1.3724 -0.6598
H -4.5150 -0.5305 1.2208
C -0.8932 0.9878 0.2653
C -3.6874 -1.2256 1.2710
C -2.4407 -0.8334 0.9799
C -2.1135 0.5254 0.5834
N 4.4990 0.2130 -2.3057
C 2.1735 -0.6026 -1.4130
H -0.8021 2.0325 -0.0135
C 1.3866 0.5376 -0.8144
H -1.6376 -1.5571 1.0400

Structure: C=C/C=C\[C@@H]1C[C@H]1CC#N